**Conformers (computed, isolated molecules, atoms numbered as in the SMILES, hydrogens last, machine-learned potential, ±0.1 kcal/mol)**

**C#C/C(=C/C=C)C(=O)c1ccc(C#N)cc1**

conformer: shape, relative energy (kcal/mol)
1: C3-C4-C5-C6 -180°; C2-C3-C7-O8 137°; C3-C7-C9-C10 160°, 0.00
2: C3-C4-C5-C6 -179°; C2-C3-C7-O8 80°; C3-C7-C9-C10 -178°, 1.63

**C#C/C(=C/C=C)C(=O)c1ccc(OC)cc1**

1: C3-C4-C5-C6 -179°; C2-C3-C7-O8 132°; C3-C7-C9-C10 -17°; C11-C12-O13-C14 0°, 0.00
2: C3-C4-C5-C6 -178°; C2-C3-C7-O8 129°; C3-C7-C9-C10 168°; C11-C12-O13-C14 179°, 0.01
3: C3-C4-C5-C6 -178°; C2-C3-C7-O8 130°; C3-C7-C9-C10 166°; C11-C12-O13-C14 1°, 0.06
4: C3-C4-C5-C6 179°; C2-C3-C7-O8 -132°; C3-C7-C9-C10 -164°; C11-C12-O13-C14 1°, 0.06

**C#C/C(=C/C=C)C(C)=O**

1: C3-C4-C5-C6 179°; C2-C3-C7-C8 -1°, 0.00
2: C3-C4-C5-C6 179°; C2-C3-C7-C8 -11°, 0.02
3: C3-C4-C5-C6 -178°; C2-C3-C7-C8 -159°, 4.27
4: C3-C4-C5-C6 -48°; C2-C3-C7-C8 -43°, 6.93

**C#CC(=O)/C(=C/C=C)C(=C)C**

1: C2-C3-C5-C6 -2°; C5-C6-C7-C8 179°; C3-C5-C9-C10 115°, 0.00
2: C2-C3-C5-C6 -173°; C5-C6-C7-C8 -180°; C3-C5-C9-C10 -108°, 1.83
3: C2-C3-C5-C6 1°; C5-C6-C7-C8 -25°; C3-C5-C9-C10 105°, 4.77
4: C2-C3-C5-C6 163°; C5-C6-C7-C8 -22°; C3-C5-C9-C10 -76°, 5.90

**C#CC(=O)/C(=C\C=C)C(=C)C**

1: C2-C3-C5-C6 119°; C5-C6-C7-C8 -179°; C3-C5-C9-C10 -14°, 0.00
2: C2-C3-C5-C6 -73°; C5-C6-C7-C8 180°; C3-C5-C9-C10 1°, 0.46
3: C2-C3-C5-C6 -147°; C5-C6-C7-C8 -180°; C3-C5-C9-C10 -126°, 0.77

**C#CC(=O)/C(=C/C=C)CC#N**

1: C2-C3-C5-C6 -1°; C5-C6-C7-C8 179°; C3-C5-C9-C10 -116°, 0.00
2: C2-C3-C5-C6 -4°; C5-C6-C7-C8 -39°; C3-C5-C9-C10 -89°, 2.51
3: C2-C3-C5-C6 176°; C5-C6-C7-C8 -180°; C3-C5-C9-C10 83°, 2.85
4: C2-C3-C5-C6 5°; C5-C6-C7-C8 -51°; C3-C5-C9-C10 66°, 4.68
5: C2-C3-C5-C6 -179°; C5-C6-C7-C8 -40°; C3-C5-C9-C10 -84°, 4.93